## Calculated reaction energies (isolated molecules, 298.15 K, ±0.03 eV)

| reaction | heat of reaction (eV) | ΔG (eV) |
| --- | --- | --- |
| C#CN1CCC(CN)C1 + [H][H] → C=CN1CCC(CN)C1 | -2.051 | -1.645 |
| C#CN1CCC(CN)C1 + ClCl → C#CN1CCC(C(N)Cl)C1 + Cl | -1.571 | -1.533 |
| C#CN1CCC(CO)C1 + ClCl → C#CN1CC(CO)CC1Cl + Cl | -1.448 | -1.444 |
| C#CN1CCC(CO)C1 + [H][H] → C=CN1CCC(CO)C1 | -2.059 | -1.650 |
| C#CN1CCC(Cl)C1 + [H][H] → C=CN1CCC(Cl)C1 | -2.060 | -1.668 |
| C#CN1CCC(Cl)C1 + ClCl → C#CN1CC(Cl)CC1Cl + Cl | -1.418 | -1.407 |
| C#CN1CCC(N)C1 + ClCl → C#CN1CCC(N)(Cl)C1 + Cl | -1.535 | -1.498 |
| C#CN1CCC(N)C1 + ClCl → C#CN1CC(N)C(Cl)C1 + Cl | -1.316 | -1.286 |
| C#CN1CCC(O)C1 + ClCl → C#CN1CC(O)CC1Cl + Cl | -1.476 | -1.443 |
| C#CN1CCC(O)C1 + ClCl → C#CN1CCC(O)(Cl)C1 + Cl | -1.421 | -1.379 |
| C#CN1CCC(S)C1 + [H][H] → C=CN1CCC(S)C1 | -2.067 | -1.666 |
| C#CN1CCC(S)C1 + ClCl → C#CN1CC(S)C(Cl)C1 + Cl | -1.262 | -1.227 |
| C#CN1CCC(SC)C1 + [H][H] → C=CN1CCC(SC)C1 | -2.059 | -1.685 |
| C#CN1CCC(SC)C1 + ClCl → C#CN1CCC(Cl)(SC)C1 + Cl | -1.327 | -1.288 |
| C#CN1CCCC1 + ClCl → C#CN1CCCC1Cl + Cl | -1.496 | -1.469 |
| C#CN1CCCC1 + ClCl → C#CN1CCC(Cl)C1 + Cl | -1.309 | -1.268 |
| C1CC(C2CC2)CN1 + [H][H] → CCCC1CCNC1 | -1.557 | -1.218 |
| C1CC(C2CC2)CN1 + ClCl → ClC1(C2CC2)CCNC1 + Cl | -1.425 | -1.397 |
| C1CCN(C2CC2)C1 + ClCl → ClC1CC1N1CCCC1 + Cl | -1.231 | -1.218 |
| C1CCN(C2CC2)C1 + [H][H] → CC(C)N1CCCC1 | -1.603 | -1.260 |
| C=CC1CCN(Br)C1 + ClCl → C=CC1CC(Cl)N(Br)C1 + Cl | -1.436 | -1.395 |
| C=CC1CCN(Br)C1 + BrBr → BrCC(Br)C1CCN(Br)C1 | -1.284 | -0.758 |
| C=CC1CCN(C)C1 + ClCl → C=CC1CCN(C)C1Cl + Cl | -1.594 | -1.569 |
| C=CC1CCN(C)C1 + [H][H] → CCC1CCN(C)C1 | -1.302 | -0.919 |